Conformers (computed, gas phase, atoms numbered as in the SMILES, hydrogens last, ±0.1 kcal/mol):

CN(C)c1nnc(NC(F)(F)F)o1

conformer	shape	relative energy (kcal/mol)
1	C1-N2-C4-N5 -149°; N6-C7-N8-C9 -134°; C7-N8-C9-F10 -73°	0.00
2	C1-N2-C4-N5 -8°; N6-C7-N8-C9 -10°; C7-N8-C9-F10 -57°	1.62

CC(=O)O[C@H](CN)c1ccc(N)cc1

conformer	shape	relative energy (kcal/mol)
1	C1-C2-O4-C5 -176°; C2-O4-C5-C6 -157°; O4-C5-C6-N7 60°; C5-C6-N7-H21 62°; O4-C5-C8-C9 -126°	0.00
2	C1-C2-O4-C5 -177°; C2-O4-C5-C6 -159°; O4-C5-C6-N7 177°; C5-C6-N7-H21 67°; O4-C5-C8-C9 -131°	0.43
3	C1-C2-O4-C5 -180°; C2-O4-C5-C6 -84°; O4-C5-C6-N7 179°; C5-C6-N7-H21 55°; O4-C5-C8-C9 54°	0.48
4	C1-C2-O4-C5 178°; C2-O4-C5-C6 -85°; O4-C5-C6-N7 -61°; C5-C6-N7-H21 59°; O4-C5-C8-C9 -161°	0.66
5	C1-C2-O4-C5 -177°; C2-O4-C5-C6 -106°; O4-C5-C6-N7 58°; C5-C6-N7-H21 53°; O4-C5-C8-C9 49°	0.71

C1CC[C@H]2S[C@H]3NCCC[C@H]3CC[C@H]2SC1

conformer	shape	relative energy (kcal/mol)
1	S5 on C6 axial; C12 on C11 equatorial	0.00
2	S5 on C6 axial; C12 on C11 equatorial	0.84
3	S5 on C6 axial; C12 on C11 equatorial	4.62

C1CC[C@H]2S[C@H]3NCCC[C@@H]3CC[C@@H]2SC1

conformer	shape	relative energy (kcal/mol)
1	S5 on C6 equatorial; C12 on C11 equatorial	0.00
2	S5 on C6 equatorial; C12 on C11 equatorial	1.79
3	S5 on C6 equatorial; C12 on C11 equatorial	1.97
4	S5 on C6 equatorial; C12 on C11 equatorial	3.02
5	S5 on C6 equatorial; C12 on C11 equatorial	3.72

C1CC[C@H]2S[C@@H]3NCCC[C@H]3CC[C@H]2SC1

conformer	shape	relative energy (kcal/mol)
1	S5 on C6 equatorial; C12 on C11 equatorial	0.00
2	S5 on C6 equatorial; C12 on C11 equatorial	0.53
3	S5 on C6 equatorial; C12 on C11 equatorial	1.71
4	S5 on C6 equatorial; C12 on C11 equatorial	3.12
5	differs in other angles	3.16

Cc1cc(CN)oc1C(C)(C)C

conformer	shape	relative energy (kcal/mol)
1	C3-C4-C5-N6 113°; C4-C5-N6-H19 60°; O7-C8-C9-C10 -175°	0.00
2	C3-C4-C5-N6 -113°; C4-C5-N6-H19 55°; O7-C8-C9-C10 -98°	0.43
3	C3-C4-C5-N6 2°; C4-C5-N6-H19 58°; O7-C8-C9-C10 17°	1.10
4	C3-C4-C5-N6 -117°; C4-C5-N6-H19 -173°; O7-C8-C9-C10 -176°	1.28
5	C3-C4-C5-N6 13°; C4-C5-N6-H19 68°; O7-C8-C9-C10 -103°	1.57